## Reaction energies, calculated (isolated molecules, 298.15 K, ±2 kJ/mol)

| reaction | type | ΔH (kJ/mol) |
| --- | --- | --- |
| CC(C)NC1CS1 + hydrogen peroxide (OO) → CC(C)NC1CS1=O + water (O) | oxidation of the sulfur atom with hydrogen peroxide | -210 |
| CC(C)NC1CS1 + methane (C) → ethane (CC) + CCNC1CS1 | exchange of groups with methane | 23 |